# Bond dissociation enthalpies (computed, gas phase, 298.15 K, machine-learned potential, ±0.4 kcal/mol)

## CCCCC#N

{"bond": "C-C", "radicals_formed": "[CH2]CCC + [C]#N", "bond_dissociation_enthalpy_kcal_per_mol": 121.4}
{"bond": "C-H", "radicals_formed": "[CH2]CCCC#N + hydrogen atom ([H])", "bond_dissociation_enthalpy_kcal_per_mol": 101.4}
{"bond": "C-H", "radicals_formed": "CC[CH]CC#N + hydrogen atom ([H])", "bond_dissociation_enthalpy_kcal_per_mol": 100.3}
{"bond": "C-H", "radicals_formed": "C[CH]CCC#N + hydrogen atom ([H])", "bond_dissociation_enthalpy_kcal_per_mol": 99.1}
{"bond": "C-H", "radicals_formed": "CCC[CH]C#N + hydrogen atom ([H])", "bond_dissociation_enthalpy_kcal_per_mol": 93.2}
{"bond": "C-C", "radicals_formed": "ethyl radical ([CH2]C) + [CH2]CC#N", "bond_dissociation_enthalpy_kcal_per_mol": 90.3}
{"bond": "C-C", "radicals_formed": "methyl radical ([CH3]) + [CH2]CCC#N", "bond_dissociation_enthalpy_kcal_per_mol": 90.0}
{"bond": "C-C", "radicals_formed": "[CH2]CC + [CH2]C#N", "bond_dissociation_enthalpy_kcal_per_mol": 83.5}

## CCCCC(=O)O

{"bond": "O-H", "radicals_formed": "CCCCC([O])=O + hydrogen atom ([H])", "bond_dissociation_enthalpy_kcal_per_mol": 109.5}
{"bond": "C-O", "radicals_formed": "CCCC[C]=O + hydroxyl radical ([OH])", "bond_dissociation_enthalpy_kcal_per_mol": 109.4}
{"bond": "C-H", "radicals_formed": "[CH2]CCCC(=O)O + hydrogen atom ([H])", "bond_dissociation_enthalpy_kcal_per_mol": 101.4}
{"bond": "C-H", "radicals_formed": "CC[CH]CC(=O)O + hydrogen atom ([H])", "bond_dissociation_enthalpy_kcal_per_mol": 99.4}
{"bond": "C-H", "radicals_formed": "C[CH]CCC(=O)O + hydrogen atom ([H])", "bond_dissociation_enthalpy_kcal_per_mol": 98.9}
{"bond": "C-H", "radicals_formed": "CCC[CH]C(=O)O + hydrogen atom ([H])", "bond_dissociation_enthalpy_kcal_per_mol": 94.0}
{"bond": "C-C", "radicals_formed": "[CH2]CCC + O=[C]O", "bond_dissociation_enthalpy_kcal_per_mol": 93.2}
{"bond": "C-C", "radicals_formed": "methyl radical ([CH3]) + [CH2]CCC(=O)O", "bond_dissociation_enthalpy_kcal_per_mol": 89.6}
{"bond": "C-C", "radicals_formed": "ethyl radical ([CH2]C) + [CH2]CC(=O)O", "bond_dissociation_enthalpy_kcal_per_mol": 88.9}
{"bond": "C-C", "radicals_formed": "[CH2]CC + [CH2]C(=O)O", "bond_dissociation_enthalpy_kcal_per_mol": 86.1}

## CCCCC(C)(C)C

{"bond": "C-H", "radicals_formed": "[CH2]C(C)(C)CCCC + hydrogen atom ([H])", "bond_dissociation_enthalpy_kcal_per_mol": 102.0}
{"bond": "C-H", "radicals_formed": "[CH2]CCCC(C)(C)C + hydrogen atom ([H])", "bond_dissociation_enthalpy_kcal_per_mol": 101.3}
{"bond": "C-H", "radicals_formed": "CCC[CH]C(C)(C)C + hydrogen atom ([H])", "bond_dissociation_enthalpy_kcal_per_mol": 99.3}
{"bond": "C-H", "radicals_formed": "C[CH]CCC(C)(C)C + hydrogen atom ([H])", "bond_dissociation_enthalpy_kcal_per_mol": 98.7}
{"bond": "C-H", "radicals_formed": "CC[CH]CC(C)(C)C + hydrogen atom ([H])", "bond_dissociation_enthalpy_kcal_per_mol": 98.3}
{"bond": "C-C", "radicals_formed": "methyl radical ([CH3]) + [CH2]CCC(C)(C)C", "bond_dissociation_enthalpy_kcal_per_mol": 89.5}
{"bond": "C-C", "radicals_formed": "[CH2]CC + [CH2]C(C)(C)C", "bond_dissociation_enthalpy_kcal_per_mol": 88.6}
{"bond": "C-C", "radicals_formed": "ethyl radical ([CH2]C) + [CH2]CC(C)(C)C", "bond_dissociation_enthalpy_kcal_per_mol": 87.8}
{"bond": "C-C", "radicals_formed": "CCCC[C](C)C + methyl radical ([CH3])", "bond_dissociation_enthalpy_kcal_per_mol": 86.8}
{"bond": "C-C", "radicals_formed": "[CH2]CCC + tert-butyl radical (C[C](C)C)", "bond_dissociation_enthalpy_kcal_per_mol": 85.6}

## CCCCC(C)=O

{"bond": "C-H", "radicals_formed": "[CH2]CCCC(C)=O + hydrogen atom ([H])", "bond_dissociation_enthalpy_kcal_per_mol": 101.3}
{"bond": "C-H", "radicals_formed": "CC[CH]CC(C)=O + hydrogen atom ([H])", "bond_dissociation_enthalpy_kcal_per_mol": 99.6}
{"bond": "C-H", "radicals_formed": "C[CH]CCC(C)=O + hydrogen atom ([H])", "bond_dissociation_enthalpy_kcal_per_mol": 99.0}
{"bond": "C-H", "radicals_formed": "[CH2]C(=O)CCCC + hydrogen atom ([H])", "bond_dissociation_enthalpy_kcal_per_mol": 96.6}
{"bond": "C-H", "radicals_formed": "CCC[CH]C(C)=O + hydrogen atom ([H])", "bond_dissociation_enthalpy_kcal_per_mol": 91.8}
{"bond": "C-C", "radicals_formed": "methyl radical ([CH3]) + [CH2]CCC(C)=O", "bond_dissociation_enthalpy_kcal_per_mol": 89.5}
{"bond": "C-C", "radicals_formed": "ethyl radical ([CH2]C) + [CH2]CC(C)=O", "bond_dissociation_enthalpy_kcal_per_mol": 88.6}
{"bond": "C-C", "radicals_formed": "CCCC[C]=O + methyl radical ([CH3])", "bond_dissociation_enthalpy_kcal_per_mol": 84.4}
{"bond": "C-C", "radicals_formed": "[CH2]CC + [CH2]C(C)=O", "bond_dissociation_enthalpy_kcal_per_mol": 83.9}
{"bond": "C-C", "radicals_formed": "[CH2]CCC + acetyl radical (C[C]=O)", "bond_dissociation_enthalpy_kcal_per_mol": 83.7}

## CCCCCC(=O)O

{"bond": "O-H", "radicals_formed": "CCCCCC([O])=O + hydrogen atom ([H])", "bond_dissociation_enthalpy_kcal_per_mol": 109.3}
{"bond": "C-O", "radicals_formed": "CCCCC[C]=O + hydroxyl radical ([OH])", "bond_dissociation_enthalpy_kcal_per_mol": 109.3}
{"bond": "C-H", "radicals_formed": "[CH2]CCCCC(=O)O + hydrogen atom ([H])", "bond_dissociation_enthalpy_kcal_per_mol": 101.3}
{"bond": "C-H", "radicals_formed": "CCC[CH]CC(=O)O + hydrogen atom ([H])", "bond_dissociation_enthalpy_kcal_per_mol": 99.2}
{"bond": "C-H", "radicals_formed": "CC[CH]CCC(=O)O + hydrogen atom ([H])", "bond_dissociation_enthalpy_kcal_per_mol": 99.1}
{"bond": "C-H", "radicals_formed": "C[CH]CCCC(=O)O + hydrogen atom ([H])", "bond_dissociation_enthalpy_kcal_per_mol": 99.0}
{"bond": "C-H", "radicals_formed": "CCCC[CH]C(=O)O + hydrogen atom ([H])", "bond_dissociation_enthalpy_kcal_per_mol": 94.4}
{"bond": "C-C", "radicals_formed": "[CH2]CCCC + O=[C]O", "bond_dissociation_enthalpy_kcal_per_mol": 93.1}
{"bond": "C-C", "radicals_formed": "methyl radical ([CH3]) + [CH2]CCCC(=O)O", "bond_dissociation_enthalpy_kcal_per_mol": 89.3}
{"bond": "C-C", "radicals_formed": "[CH2]CC + [CH2]CC(=O)O", "bond_dissociation_enthalpy_kcal_per_mol": 89.1}
{"bond": "C-C", "radicals_formed": "ethyl radical ([CH2]C) + [CH2]CCC(=O)O", "bond_dissociation_enthalpy_kcal_per_mol": 88.6}
{"bond": "C-C", "radicals_formed": "[CH2]CCC + [CH2]C(=O)O", "bond_dissociation_enthalpy_kcal_per_mol": 85.9}

## CCCCCCl

{"bond": "C-H", "radicals_formed": "[CH2]CCCCCl + hydrogen atom ([H])", "bond_dissociation_enthalpy_kcal_per_mol": 101.4}
{"bond": "C-H", "radicals_formed": "CC[CH]CCCl + hydrogen atom ([H])", "bond_dissociation_enthalpy_kcal_per_mol": 99.3}
{"bond": "C-H", "radicals_formed": "C[CH]CCCCl + hydrogen atom ([H])", "bond_dissociation_enthalpy_kcal_per_mol": 98.7}
{"bond": "C-H", "radicals_formed": "CCC[CH]CCl + hydrogen atom ([H])", "bond_dissociation_enthalpy_kcal_per_mol": 98.2}
{"bond": "C-H", "radicals_formed": "CCCC[CH]Cl + hydrogen atom ([H])", "bond_dissociation_enthalpy_kcal_per_mol": 97.5}
{"bond": "C-C", "radicals_formed": "methyl radical ([CH3]) + [CH2]CCCCl", "bond_dissociation_enthalpy_kcal_per_mol": 89.3}
{"bond": "C-C", "radicals_formed": "[CH2]CC + [CH2]CCl", "bond_dissociation_enthalpy_kcal_per_mol": 89.0}
{"bond": "C-C", "radicals_formed": "ethyl radical ([CH2]C) + [CH2]CCCl", "bond_dissociation_enthalpy_kcal_per_mol": 88.8}
{"bond": "C-C", "radicals_formed": "[CH2]CCC + [CH2]Cl", "bond_dissociation_enthalpy_kcal_per_mol": 88.6}
{"bond": "C-Cl", "radicals_formed": "[CH2]CCCC + chlorine atom ([Cl])", "bond_dissociation_enthalpy_kcal_per_mol": 85.1}

## CCCCCN

{"bond": "C-H", "radicals_formed": "[CH2]CCCCN + hydrogen atom ([H])", "bond_dissociation_enthalpy_kcal_per_mol": 101.5}
{"bond": "N-H", "radicals_formed": "CCCCC[NH] + hydrogen atom ([H])", "bond_dissociation_enthalpy_kcal_per_mol": 99.5}
{"bond": "C-H", "radicals_formed": "CCC[CH]CN + hydrogen atom ([H])", "bond_dissociation_enthalpy_kcal_per_mol": 99.1}
{"bond": "C-H", "radicals_formed": "C[CH]CCCN + hydrogen atom ([H])", "bond_dissociation_enthalpy_kcal_per_mol": 98.7}
{"bond": "C-H", "radicals_formed": "CC[CH]CCN + hydrogen atom ([H])", "bond_dissociation_enthalpy_kcal_per_mol": 98.6}
{"bond": "C-H", "radicals_formed": "CCCC[CH]N + hydrogen atom ([H])", "bond_dissociation_enthalpy_kcal_per_mol": 92.0}
{"bond": "C-C", "radicals_formed": "methyl radical ([CH3]) + [CH2]CCCN", "bond_dissociation_enthalpy_kcal_per_mol": 89.5}
{"bond": "C-C", "radicals_formed": "[CH2]CC + [CH2]CN", "bond_dissociation_enthalpy_kcal_per_mol": 89.0}
{"bond": "C-C", "radicals_formed": "ethyl radical ([CH2]C) + [CH2]CCN", "bond_dissociation_enthalpy_kcal_per_mol": 88.3}
{"bond": "C-N", "radicals_formed": "[CH2]CCCC + amino radical ([NH2])", "bond_dissociation_enthalpy_kcal_per_mol": 85.3}
{"bond": "C-C", "radicals_formed": "[CH2]CCC + [CH2]N", "bond_dissociation_enthalpy_kcal_per_mol": 81.7}

## CCCCCl

{"bond": "C-H", "radicals_formed": "[CH2]CCCCl + hydrogen atom ([H])", "bond_dissociation_enthalpy_kcal_per_mol": 101.3}
{"bond": "C-H", "radicals_formed": "C[CH]CCCl + hydrogen atom ([H])", "bond_dissociation_enthalpy_kcal_per_mol": 99.1}
{"bond": "C-H", "radicals_formed": "CC[CH]CCl + hydrogen atom ([H])", "bond_dissociation_enthalpy_kcal_per_mol": 97.9}
{"bond": "C-H", "radicals_formed": "CCC[CH]Cl + hydrogen atom ([H])", "bond_dissociation_enthalpy_kcal_per_mol": 97.5}
{"bond": "C-C", "radicals_formed": "methyl radical ([CH3]) + [CH2]CCCl", "bond_dissociation_enthalpy_kcal_per_mol": 89.8}
{"bond": "C-C", "radicals_formed": "[CH2]CC + [CH2]Cl", "bond_dissociation_enthalpy_kcal_per_mol": 88.6}
{"bond": "C-C", "radicals_formed": "ethyl radical ([CH2]C) + [CH2]CCl", "bond_dissociation_enthalpy_kcal_per_mol": 88.6}
{"bond": "C-Cl", "radicals_formed": "[CH2]CCC + chlorine atom ([Cl])", "bond_dissociation_enthalpy_kcal_per_mol": 85.0}